Computed geometry (gas phase, Å, at the energy minimum)

30
C10H17NOS
H -0.9585 2.5521 -1.6949
H -2.7771 1.1967 -0.8335
C 0.3697 -0.1108 -0.2429
H 1.0893 2.3837 0.5611
C -0.9928 0.4929 0.1060
H -2.0227 -1.4397 2.5581
C 0.3330 -1.2830 -1.2359
H 1.5359 0.1117 1.6099
H 0.9784 0.6883 -0.6786
H -0.5347 -1.9069 -1.0291
H -2.0398 -0.1702 -1.6409
C -0.9098 1.7702 0.9037
S 0.2052 -1.8674 1.8903
C -1.8229 0.7827 -1.1606
H 1.4138 -3.1173 -0.7860
N -1.2278 1.6801 -2.1319
C -1.2704 -0.8388 2.0548
H -1.8499 2.0400 1.3763
H 2.8084 -2.1305 0.8824
H 2.2973 -2.0461 -1.8557
O -1.8081 -0.4452 0.8193
C 2.3078 -1.4141 0.2321
C 1.1800 -0.6662 0.9363
C 1.6383 -2.0727 -0.9898
H 0.2527 -0.9371 -2.2661
H -0.3940 1.2769 -2.5364
H -1.0269 0.0329 2.6673
H 3.0530 -0.6827 -0.0875
H 0.0432 3.5226 1.5624
C 0.1293 2.5979 1.0099

Structure: C=C[C@]1(CN)OCS[C@H]2CCC[C@H]21

30
C10H17NOS
H -0.7347 0.4335 3.5344
H -1.4560 -0.3904 -2.4134
H -0.4720 3.1481 -1.8026
H 2.3782 -2.1513 -0.8036
C -0.3394 2.2778 -1.1757
H -1.1131 -2.0979 -2.7905
H -1.5256 -1.4936 2.2682
O 0.3582 -1.1537 -1.7980
C 0.3493 0.6130 1.6206
C 0.6963 -0.0579 -0.9172
C -1.8232 -0.5157 1.8831
H 2.6217 0.0330 -1.8272
S -1.9727 -1.8557 -0.5929
H 0.3864 -1.3263 0.7096
H 0.7653 1.2729 -2.6246
H 2.5819 -1.4864 0.6674
H -0.7868 2.3136 -0.1938
C 0.3526 1.2293 -1.6209
C -0.9416 0.5938 2.4783
C -1.4793 -0.4371 0.4041
H 2.5753 0.6989 -0.2017
C -1.0157 -1.3181 -2.0404
N 2.7915 -1.3680 -0.3141
H -2.8828 -0.3767 2.0884
H -1.4601 1.5496 2.3943
H 1.2054 0.2424 2.1840
H -1.9346 0.4549 -0.0296
C 2.2316 -0.1301 -0.8213
C 0.0448 -0.3245 0.4341
H 0.5990 1.6224 1.3009

Structure: C=C[C@]1(CN)OCS[C@H]2CCC[C@@H]21